## Conformers, calculated (isolated molecules, atoms numbered as in the SMILES, hydrogens last, ±0.4 kJ/mol)

### O/N=C/[C@]1(Cl)[C@H](Br)[C@@H](Cc2ccncc2)S[C@H]2Nc3cnoc3[C@H]21

{"conformer": "1", "shape": "H25-O1-N2-C3 -178°; N2-C3-C4-Cl5 -119°; C6-C8-C9-C10 61°; C8-C9-C10-C11 -82°; C3 on C4 axial; Cl5 on C4 equatorial; Br7 on C6 equatorial; C9 on C8 equatorial; N18 on C17 equatorial; C23 on C24 axial", "delta_e_kj_per_mol": 0.0}
{"conformer": "2", "shape": "H25-O1-N2-C3 179°; N2-C3-C4-Cl5 -103°; C6-C8-C9-C10 -168°; C8-C9-C10-C11 77°", "delta_e_kj_per_mol": 5.3}
{"conformer": "3", "shape": "H25-O1-N2-C3 180°; N2-C3-C4-Cl5 -97°; C6-C8-C9-C10 -175°; C8-C9-C10-C11 -112°", "delta_e_kj_per_mol": 5.9}
{"conformer": "4", "shape": "H25-O1-N2-C3 -179°; N2-C3-C4-Cl5 -120°; C6-C8-C9-C10 -102°; C8-C9-C10-C11 128°; C3 on C4 axial; Cl5 on C4 equatorial; Br7 on C6 equatorial; C9 on C8 equatorial; N18 on C17 equatorial; C23 on C24 axial", "delta_e_kj_per_mol": 7.4}

### O/N=C/[C@]1(Cl)[C@H]2c3oncc3N[C@H]2S[C@@H](Cc2ccncc2)[C@H]1Br

{"conformer": "1", "shape": "H25-O1-N2-C3 178°; N2-C3-C4-Cl5 119°; S14-C15-C16-C17 -178°; C15-C16-C17-C18 70°; C3 on C4 axial; Cl5 on C4 equatorial; C7 on C6 axial; N12 on C13 equatorial; C16 on C15 equatorial; Br24 on C23 axial", "delta_e_kj_per_mol": 0.0}
{"conformer": "2", "shape": "H25-O1-N2-C3 179°; N2-C3-C4-Cl5 121°; S14-C15-C16-C17 -66°; C15-C16-C17-C18 -73°; C3 on C4 axial; Cl5 on C4 equatorial; C7 on C6 axial; N12 on C13 equatorial; C16 on C15 equatorial; Br24 on C23 axial", "delta_e_kj_per_mol": 7.2}
{"conformer": "3", "shape": "H25-O1-N2-C3 -178°; N2-C3-C4-Cl5 -106°; S14-C15-C16-C17 -174°; C15-C16-C17-C18 79°; C3 on C4 axial; Cl5 on C4 equatorial; C7 on C6 axial; N12 on C13 equatorial; C16 on C15 equatorial; Br24 on C23 axial", "delta_e_kj_per_mol": 7.2}

### O/N=C/[C@]1(Cl)[C@H]2c3oncc3N[C@@H]2S[C@@H](Cc2ccncc2)[C@H]1Br

{"conformer": "1", "shape": "H25-O1-N2-C3 177°; N2-C3-C4-Cl5 133°; S14-C15-C16-C17 -73°; C15-C16-C17-C18 -80°; C3 on C4 equatorial; Cl5 on C4 axial; C7 on C6 equatorial; N12 on C13 equatorial; C16 on C15 axial; Br24 on C23 equatorial", "delta_e_kj_per_mol": 0.0}
{"conformer": "2", "shape": "H25-O1-N2-C3 -178°; N2-C3-C4-Cl5 -152°; S14-C15-C16-C17 -73°; C15-C16-C17-C18 102°; C3 on C4 equatorial; Cl5 on C4 axial; C7 on C6 equatorial; N12 on C13 equatorial; C16 on C15 axial; Br24 on C23 equatorial", "delta_e_kj_per_mol": 4.4}
{"conformer": "3", "shape": "H25-O1-N2-C3 176°; N2-C3-C4-Cl5 133°; S14-C15-C16-C17 -73°; C15-C16-C17-C18 101°; C3 on C4 equatorial; Cl5 on C4 axial; C7 on C6 equatorial; N12 on C13 equatorial; C16 on C15 axial; Br24 on C23 equatorial", "delta_e_kj_per_mol": 6.0}
{"conformer": "4", "shape": "H25-O1-N2-C3 -178°; N2-C3-C4-Cl5 -152°; S14-C15-C16-C17 -74°; C15-C16-C17-C18 -78°; C3 on C4 equatorial; Cl5 on C4 axial; C7 on C6 equatorial; N12 on C13 equatorial; C16 on C15 axial; Br24 on C23 equatorial", "delta_e_kj_per_mol": 10.8}